Conformers (computed, isolated molecules, atoms numbered as in the SMILES, hydrogens last, machine-learned potential, ±0.1 kcal/mol)

COC[C@H](O)CC(=O)CCC(=O)O

conformer	shape	ΔE (kcal/mol)
1	C1-O2-C3-C4 171°; O2-C3-C4-O5 -58°; C3-C4-O5-H20 43°; C3-C4-C6-C7 48°; C4-C6-C7-O8 -105°; hydrogen bond O5-H···O2 2.20 Å	0.00
2	C1-O2-C3-C4 -173°; O2-C3-C4-O5 77°; C3-C4-O5-H20 -89°; C3-C4-C6-C7 72°; C4-C6-C7-O8 50°; hydrogen bond O5-H···O8 1.92 Å	0.87
3	C1-O2-C3-C4 -83°; O2-C3-C4-O5 -55°; C3-C4-O5-H20 40°; C3-C4-C6-C7 -74°; C4-C6-C7-O8 1°; hydrogen bond O5-H···O2 2.23 Å	1.33
4	C1-O2-C3-C4 -84°; O2-C3-C4-O5 -55°; C3-C4-O5-H20 40°; C3-C4-C6-C7 -73°; C4-C6-C7-O8 -3°; hydrogen bond O5-H···O2 2.24 Å	1.34
5	C1-O2-C3-C4 175°; O2-C3-C4-O5 -57°; C3-C4-O5-H20 49°; C3-C4-C6-C7 -178°; C4-C6-C7-O8 76°; hydrogen bond O5-H···O2 2.25 Å	1.51

C[Si](C)(C)COCOc1nc[nH]n1

conformer	shape	ΔE (kcal/mol)
1	C1-Si2-C5-O6 -178°; Si2-C5-O6-C7 158°; C5-O6-C7-O8 -64°; O6-C7-O8-C9 -62°; C7-O8-C9-N10 -35°	0.00
2	C1-Si2-C5-O6 -59°; Si2-C5-O6-C7 168°; C5-O6-C7-O8 -66°; O6-C7-O8-C9 -71°; C7-O8-C9-N10 168°	0.47
3	C1-Si2-C5-O6 178°; Si2-C5-O6-C7 175°; C5-O6-C7-O8 -71°; O6-C7-O8-C9 179°; C7-O8-C9-N10 -179°	1.33
4	C1-Si2-C5-O6 -180°; Si2-C5-O6-C7 176°; C5-O6-C7-O8 70°; O6-C7-O8-C9 -176°; C7-O8-C9-N10 177°	1.33
5	C1-Si2-C5-O6 152°; Si2-C5-O6-C7 93°; C5-O6-C7-O8 -70°; O6-C7-O8-C9 -76°; C7-O8-C9-N10 171°	1.61

CN(C)N1CC[C@H](c2ccccc2)C1

conformer	shape	ΔE (kcal/mol)
1	C1-N2-N4-C5 84°; C6-C7-C8-C9 -67°	0.00
2	C1-N2-N4-C5 81°; C6-C7-C8-C9 -53°	0.33
3	C1-N2-N4-C5 41°; C6-C7-C8-C9 128°	0.46
4	C1-N2-N4-C5 -180°; C6-C7-C8-C9 -68°	0.78
5	C1-N2-N4-C5 -78°; C6-C7-C8-C9 -58°	1.61